# Conformers, computed (gas phase, atoms numbered as in the SMILES, hydrogens last, ±0.004 eV)

## Cc1ccc(C=C=CCC(=O)O)cc1

| conformer | shape | ΔE (eV) |
| --- | --- | --- |
| 1 | C4-C5-C6-C7 180°; C7-C8-C9-C10 119°; C8-C9-C10-O11 2°; C9-C10-O12-H24 -180° | 0.000 |
| 2 | C4-C5-C6-C7 179°; C7-C8-C9-C10 116°; C8-C9-C10-O11 -1°; C9-C10-O12-H24 180° | 0.001 |
| 3 | C4-C5-C6-C7 1°; C7-C8-C9-C10 112°; C8-C9-C10-O11 -7°; C9-C10-O12-H24 179° | 0.002 |
| 4 | C4-C5-C6-C7 -179°; C7-C8-C9-C10 -130°; C8-C9-C10-O11 -8°; C9-C10-O12-H24 179° | 0.011 |
| 5 | C4-C5-C6-C7 -6°; C7-C8-C9-C10 -116°; C8-C9-C10-O11 112°; C9-C10-O12-H24 178° | 0.025 |

## Cc1cc(Cl)cc(C2CC2)c1

| conformer | shape | ΔE (eV) |
| --- | --- | --- |
| 1 | C6-C7-C8-C9 -35° | 0.000 |
| 2 | C6-C7-C8-C9 145° | 0.004 |
| 3 | C6-C7-C8-C9 55° | 0.046 |

## N#CCC[C@@H](C#N)C(=O)O

| conformer | shape | ΔE (eV) |
| --- | --- | --- |
| 1 | C2-C3-C4-C5 61°; C3-C4-C5-C6 60°; C4-C5-C8-O9 1°; C5-C8-O10-H16 -180° | 0.000 |
| 2 | C2-C3-C4-C5 -56°; C3-C4-C5-C6 172°; C4-C5-C8-O9 -7°; C5-C8-O10-H16 179° | 0.000 |
| 3 | C2-C3-C4-C5 61°; C3-C4-C5-C6 60°; C4-C5-C8-O9 -102°; C5-C8-O10-H16 -178° | 0.039 |
| 4 | C2-C3-C4-C5 -59°; C3-C4-C5-C6 -50°; C4-C5-C8-O9 48°; C5-C8-O10-H16 178° | 0.058 |
| 5 | C2-C3-C4-C5 -177°; C3-C4-C5-C6 172°; C4-C5-C8-O9 -10°; C5-C8-O10-H16 178° | 0.069 |

## NC[C@@H]1S[C@@H](CCC(F)(F)F)S[C@@H]2[C@H]1NC[C@H]2N

| conformer | shape | ΔE (eV) |
| --- | --- | --- |
| 1 | H19-N1-C2-C3 179°; N1-C2-C3-S4 -62°; S4-C5-C6-C7 -65°; C5-C6-C7-C8 -174°; C6-C7-C8-F9 -59°; C2 on C3 axial; C6 on C5 equatorial; C17 on C13 equatorial; N15 on C14 axial | 0.000 |
| 2 | H19-N1-C2-C3 54°; N1-C2-C3-S4 -171°; S4-C5-C6-C7 -177°; C5-C6-C7-C8 69°; C6-C7-C8-F9 172°; C2 on C3 axial; C6 on C5 equatorial; C17 on C13 equatorial; N15 on C14 axial | 0.008 |
| 3 | H19-N1-C2-C3 67°; N1-C2-C3-S4 177°; S4-C5-C6-C7 -64°; C5-C6-C7-C8 179°; C6-C7-C8-F9 -59°; hydrogen bond N15-H···N1 2.29 Å | 0.018 |
| 4 | H19-N1-C2-C3 -61°; N1-C2-C3-S4 -67°; S4-C5-C6-C7 63°; C5-C6-C7-C8 -175°; C6-C7-C8-F9 60° | 0.030 |
| 5 | H19-N1-C2-C3 67°; N1-C2-C3-S4 177°; S4-C5-C6-C7 -58°; C5-C6-C7-C8 -68°; C6-C7-C8-F9 -171°; hydrogen bond N15-H···N1 2.29 Å | 0.032 |

## NC[C@@H]1S[C@@H](CCC(F)(F)F)S[C@H]2[C@@H]1NC[C@@H]2N

| conformer | shape | ΔE (eV) |
| --- | --- | --- |
| 1 | H19-N1-C2-C3 65°; N1-C2-C3-S4 53°; S4-C5-C6-C7 -53°; C5-C6-C7-C8 -71°; C6-C7-C8-F9 65°; C2 on C3 equatorial; C6 on C5 axial; C17 on C13 equatorial; N15 on C14 axial; hydrogen bond N1-H···N15 2.29 Å | 0.000 |
| 2 | H19-N1-C2-C3 -69°; N1-C2-C3-S4 58°; S4-C5-C6-C7 -174°; C5-C6-C7-C8 70°; C6-C7-C8-F9 -67°; C2 on C3 equatorial; C6 on C5 axial; C17 on C13 equatorial; N15 on C14 axial; hydrogen bond N1-H···N15 2.29 Å | 0.031 |
| 3 | H19-N1-C2-C3 84°; N1-C2-C3-S4 -169°; S4-C5-C6-C7 -169°; C5-C6-C7-C8 -179°; C6-C7-C8-F9 -60°; C2 on C3 equatorial; C6 on C5 axial; C17 on C13 equatorial; N15 on C14 axial | 0.053 |
| 4 | H19-N1-C2-C3 180°; N1-C2-C3-S4 -71°; S4-C5-C6-C7 -65°; C5-C6-C7-C8 -180°; C6-C7-C8-F9 -60° | 0.093 |
| 5 | H19-N1-C2-C3 -171°; N1-C2-C3-S4 -171°; S4-C5-C6-C7 -56°; C5-C6-C7-C8 -72°; C6-C7-C8-F9 -174° | 0.134 |

## NC[C@@H]1S[C@@H](CCC(F)(F)F)S[C@H]2[C@H]1NC[C@H]2N

| conformer | shape | ΔE (eV) |
| --- | --- | --- |
| 1 | H19-N1-C2-C3 80°; N1-C2-C3-S4 74°; S4-C5-C6-C7 -171°; C5-C6-C7-C8 179°; C6-C7-C8-F9 179°; C2 on C3 equatorial; C6 on C5 axial; C17 on C13 equatorial; N15 on C14 equatorial | 0.000 |
| 2 | H19-N1-C2-C3 -54°; N1-C2-C3-S4 -168°; S4-C5-C6-C7 -172°; C5-C6-C7-C8 -179°; C6-C7-C8-F9 -60°; C2 on C3 equatorial; C6 on C5 axial; C17 on C13 equatorial; N15 on C14 equatorial; hydrogen bond N1-H···N15 2.28 Å | 0.014 |
| 3 | H19-N1-C2-C3 -74°; N1-C2-C3-S4 60°; S4-C5-C6-C7 -178°; C5-C6-C7-C8 174°; C6-C7-C8-F9 -61° | 0.039 |
| 4 | H19-N1-C2-C3 69°; N1-C2-C3-S4 61°; S4-C5-C6-C7 -172°; C5-C6-C7-C8 177°; C6-C7-C8-F9 -61°; C2 on C3 equatorial; C6 on C5 axial; C17 on C13 equatorial; N15 on C14 equatorial | 0.058 |
| 5 | H19-N1-C2-C3 -73°; N1-C2-C3-S4 62°; S4-C5-C6-C7 179°; C5-C6-C7-C8 70°; C6-C7-C8-F9 -67° | 0.061 |